Heats of reaction (computed, isolated molecules, 298.15 K, ±0.6 kcal/mol)

reaction: type; reaction enthalpy (kcal/mol)
CC(CC(F)F)OC(=O)Cc1ccncc1 + ClCl ⇌ CC(CC(F)F)OC(=O)Cc1ccnc(Cl)c1 + Cl: chlorination of the aromatic ring; -31.2
CC(CC(F)F)OC(=O)Cc1ccncc1 + O ⇌ CC(O)CC(F)F + O=C(O)Cc1ccncc1: hydrolysis of the C(=O)-O bond; 3.3
NC(=O)c1cnsc1Cl + O ⇌ N + O=C(O)c1cnsc1Cl: hydrolysis of the C(=O)-N bond; 2.3
NC(=O)c1cnsc1Cl + ClCl ⇌ NC(=O)c1c(Cl)nsc1Cl + Cl: chlorination of the aromatic ring; -25.6
C#CCN=C(CCl)OC + C ⇌ C#CC + CN=C(CCl)OC: exchange of groups with methane; 1.6
C#CCN=C(CCl)OC + [H][H] ⇌ C=CCN=C(CCl)OC: hydrogenation of the C#C bond to C=C; -42.2